Geometry, computed (isolated molecules, Å, at the energy minimum)

15
C5H9Cl
Cl 2.397 0.209 0.291
H 0.874 -1.839 -0.940
C -0.546 -1.040 0.555
H -0.804 1.533 -0.895
H -0.226 0.618 1.931
C -0.727 0.438 0.983
H -1.774 0.704 1.113
C 0.938 0.336 -0.762
H 0.380 2.198 0.231
H 1.306 0.660 -1.730
C 0.206 -0.995 -0.785
H -1.497 -1.559 0.457
H -0.500 -0.964 -1.619
H 0.043 -1.576 1.295
C -0.072 1.276 -0.127
SMILES: ClC1CCCC1